Calculated geometry and vibrations (gas phase, Å, at the energy minimum):

**CCN(c1ccc2snnc2n1)c1cccc(C)c1P(C)C, C16H19N4PS**

41
C16H19N4PS
C -1.82 -2.32 -0.79
H -0.08 -4.02 1.60
N 2.57 3.82 2.51
C -1.12 -1.08 -0.77
C -1.08 1.84 -1.38
C 1.62 2.82 2.32
H -1.30 2.08 -0.35
H -1.20 1.79 3.92
H -3.43 -3.53 -1.51
C -1.42 -3.35 0.05
C 0.34 -2.01 0.96
N 0.78 0.21 0.14
H -1.08 0.21 2.04
C 1.90 0.28 -0.80
C 0.75 1.05 1.21
H 1.55 -0.18 -1.73
C -0.39 1.85 3.20
N 1.70 1.97 1.30
C -0.03 -0.97 0.11
C -2.99 -2.55 -1.70
H -1.58 2.58 -2.01
H 2.10 1.33 -0.99
H -2.70 -2.52 -2.75
P -1.85 0.24 -1.83
H 3.95 -0.32 -1.04
C 0.62 2.82 3.30
C -0.32 0.96 2.16
N 2.35 4.54 3.53
H -1.23 -1.08 -3.79
H 1.17 -1.87 1.63
H -1.35 0.64 -4.17
C -0.99 -0.08 -3.43
H -0.01 1.90 -1.55
C 3.15 -0.41 -0.30
H 2.97 -1.48 -0.14
H 3.49 0.04 0.63
H -1.97 -4.29 0.02
C -0.36 -3.21 0.94
H -3.76 -1.79 -1.57
H 0.09 0.01 -3.35
S 0.94 4.08 4.40

Frequencies (harmonic, cm-1): 22, 36, 51, 61, 76, 91, 94, 119, 130, 164, 185, 186, 202, 207, 228, 244, 250, 269, 288, 293, 309, 309, 341, 382, 405, 429, 443, 496, 518, 526, 528, 546, 559, 566, 606, 624, 684, 698, 711, 731, 732, 752, 771, 776, 799, 817, 823, 831, 864, 887, 909, 920, 929, 958, 964, 981, 993, 1004, 1041, 1060, 1069, 1092, 1104, 1128, 1146, 1176, 1190, 1197, 1212, 1264, 1281, 1304, 1317, 1324, 1332, 1354, 1371, 1392, 1411, 1411, 1420, 1435, 1445, 1463, 1469, 1470, 1477, 1478, 1486, 1491, 1500, 1509, 1510, 1527, 1566, 1608, 1630, 1637, 3035, 3038, 3042, 3043, 3065, 3106, 3112, 3116, 3121, 3124, 3129, 3132, 3139, 3151, 3176, 3186, 3200, 3204, 3216
Zero-point energy: 855.0 kJ/mol
Entropy at 298.15 K (vibrations below 60 cm^-1 counted as 60): 636.6 J/(mol K)
Rotational constants (GHz): 0.479, 0.139, 0.135

**CCN(c1cccnc1)[C@@H](CO[C@@H]1CCCN[C@@H]1Br)S(N)(=O)=O, C14H23BrN4O3S**

46
C14H23BrN4O3S
H -1.46 2.15 3.01
H -5.32 -2.52 1.66
O -2.17 2.24 -1.66
Br 3.51 1.84 -1.68
N -3.23 -2.39 -0.97
C 3.48 -0.66 0.60
H 4.05 -0.84 -3.19
C -4.17 -2.83 -0.14
H 3.09 -1.03 1.55
C -2.61 -1.24 -0.68
H -3.97 1.61 1.32
C -3.88 -0.96 1.33
H 1.14 2.62 -1.45
C 2.33 -0.50 -0.38
H -0.51 1.85 0.87
C -2.90 1.79 1.43
H -2.69 2.70 0.87
C 4.97 -1.16 -1.36
C 2.83 -0.12 -1.77
H 2.01 -0.00 -2.48
C -0.89 1.00 0.31
H -4.66 -3.75 -0.41
C -2.53 1.97 2.90
H -3.06 2.82 3.32
H 0.14 -0.47 1.47
S -0.88 1.66 -1.42
H 4.10 -2.62 -0.06
N 0.17 2.90 -1.31
C 0.13 -0.12 0.43
N -2.19 0.69 0.79
H -0.12 3.66 -1.91
H 1.85 -1.47 -0.53
N 3.81 -0.99 -2.22
H 5.52 -0.21 -1.27
O -0.39 0.63 -2.30
H -1.89 -0.90 -1.40
H -0.11 -0.95 -0.22
H 3.92 0.32 0.77
O 1.38 0.44 0.07
H 5.63 -1.90 -1.81
C -2.87 -0.49 0.48
H -2.78 1.08 3.47
C 4.52 -1.62 0.02
H 5.39 -1.67 0.69
H -4.12 -0.43 2.24
C -4.54 -2.14 1.01

Frequencies (harmonic, cm-1): 8, 25, 37, 49, 62, 73, 84, 96, 102, 112, 136, 150, 171, 195, 209, 218, 230, 242, 250, 281, 314, 322, 332, 343, 362, 367, 412, 420, 449, 463, 476, 486, 503, 522, 544, 580, 606, 623, 644, 655, 664, 699, 728, 739, 782, 804, 815, 839, 889, 906, 923, 930, 940, 961, 964, 981, 991, 1009, 1030, 1048, 1067, 1077, 1087, 1093, 1102, 1109, 1117, 1140, 1146, 1162, 1179, 1181, 1190, 1208, 1215, 1231, 1246, 1247, 1262, 1268, 1293, 1302, 1313, 1341, 1346, 1355, 1372, 1374, 1386, 1392, 1393, 1404, 1420, 1436, 1437, 1456, 1472, 1489, 1499, 1499, 1503, 1512, 1514, 1515, 1518, 1534, 1583, 1612, 1637, 3001, 3010, 3020, 3036, 3044, 3052, 3055, 3088, 3096, 3101, 3104, 3106, 3107, 3118, 3124, 3164, 3178, 3192, 3194, 3208, 3449, 3579, 3602
Zero-point energy: 1002.8 kJ/mol
Entropy at 298.15 K (vibrations below 60 cm^-1 counted as 60): 676.1 J/(mol K)
Rotational constants (GHz): 0.347, 0.116, 0.104

**CCN(c1cccnc1)[C@@H](CO[C@H]1CCCN[C@@H]1Br)S(N)(=O)=O, C14H23BrN4O3S**

46
C14H23BrN4O3S
H -4.48 1.28 2.29
N 1.87 -0.01 -0.88
S -0.38 1.49 -0.70
N -3.89 -0.55 1.53
H 3.97 -1.41 -5.45
C -1.70 -1.39 2.08
H 2.47 2.69 -0.83
C 2.37 -0.34 -2.14
C 1.58 -0.34 -3.30
H -1.90 -0.85 4.12
H 2.13 0.98 0.92
C 3.72 -0.71 -2.29
Br -3.86 -2.86 3.29
H 3.90 1.83 -1.42
H 0.56 0.00 -3.27
C 2.16 -0.74 -4.50
C -3.89 0.43 2.61
H 0.59 -0.18 1.55
H -2.05 1.42 2.07
H -4.35 0.01 3.51
O 0.05 2.13 -1.90
H 3.90 2.54 0.20
C 3.50 -1.10 -4.53
C -2.46 0.86 2.91
H -2.46 1.52 3.77
H 3.55 0.10 0.39
C 0.20 -0.79 0.73
H -0.55 -0.07 3.32
H -1.17 -2.32 2.34
C -1.59 -0.36 3.19
N -1.98 1.23 -0.88
O -1.21 -0.91 0.83
H -3.22 -2.40 0.92
H 0.68 -1.77 0.74
H 1.57 -0.75 -5.41
C 3.28 2.03 -0.54
C 0.48 -0.13 -0.61
H -2.23 1.00 -1.83
C 2.73 0.74 0.05
C -3.15 -1.72 1.76
O -0.19 2.11 0.58
N 4.27 -1.07 -3.44
H 0.02 -0.74 -1.39
H 4.37 -0.71 -1.43
H -4.83 -0.76 1.21
H -2.37 0.59 -0.19

Frequencies (harmonic, cm-1): 19, 27, 35, 52, 64, 76, 87, 97, 99, 136, 142, 149, 171, 191, 206, 214, 235, 248, 256, 265, 296, 314, 350, 367, 382, 408, 415, 431, 454, 465, 476, 503, 521, 535, 550, 599, 614, 628, 657, 680, 705, 720, 734, 758, 780, 805, 817, 838, 869, 883, 904, 914, 926, 934, 939, 982, 987, 1012, 1031, 1032, 1045, 1073, 1080, 1087, 1099, 1114, 1120, 1134, 1148, 1152, 1157, 1164, 1190, 1198, 1212, 1228, 1234, 1262, 1263, 1280, 1290, 1308, 1312, 1348, 1353, 1359, 1375, 1378, 1387, 1390, 1396, 1407, 1415, 1423, 1437, 1446, 1472, 1488, 1498, 1502, 1505, 1512, 1513, 1516, 1521, 1522, 1602, 1616, 1634, 3002, 3016, 3035, 3042, 3049, 3058, 3064, 3087, 3097, 3103, 3104, 3116, 3120, 3133, 3144, 3155, 3176, 3182, 3200, 3216, 3472, 3562, 3627
Zero-point energy: 1004.3 kJ/mol
Entropy at 298.15 K (vibrations below 60 cm^-1 counted as 60): 672.6 J/(mol K)
Rotational constants (GHz): 0.411, 0.090, 0.084